Computed positions (Å) and forces (eV/Å, ±0.009), one bond to hydrogen stretched or pressed. Atoms in the order of the SMILES, hydrogens last

molecule                         bond     relaxed length (Å)  length (Å)  force on H, away from its neighbour (eV/Å)  energy above the relaxed shape (eV)
C#CCBCC1CC1                      C7–H16   1.08                0.95        6.66                                        0.38
C=CC[C@@H]1CC[C@H](NC(C)=O)C1    C3–H17   1.10                0.97        6.27                                        0.36
COC1=CCC[C@@H]1c1ccccc1          C4–H17   1.09                0.96        6.75                                        0.38
CC(=O)/C=C\C(=O)OCc1ccco1        C4–H18   1.09                0.96        6.61                                        0.38
C#CCN[C@@H](C(=O)O)C1CC1         C10–H19  1.07                0.94        6.69                                        0.38
CCOC(=O)OCCN                     C7–H15   1.09                0.96        6.40                                        0.37
O=C(O)C/C=C\[C@@H]1C[C@H]1C(F)F  C6–H17   1.09                1.30        -4.05                                       0.54

**C#CCBCC1CC1**

atom x y z Fx Fy Fz
C1 1.15 2.45 1.32 0.00 -0.01 0.00
C2 0.04 1.96 1.26 -0.02 -0.02 -0.01
C3 -1.27 1.35 1.14 0.03 -0.02 0.00
B4 -1.56 0.50 -0.15 0.00 0.02 0.01
C5 -0.49 0.15 -1.22 0.02 -0.01 -0.02
C6 -0.07 -1.27 -0.83 -0.01 -0.06 -0.02
C7 0.83 -1.47 0.37 -2.07 -5.33 -3.04
C8 1.35 -1.71 -1.02 -0.07 -0.08 0.00
H9 2.11 2.89 1.39 0.01 0.00 0.00
H10 -1.47 0.71 2.01 0.00 0.01 -0.01
H11 -2.05 2.12 1.21 -0.02 0.01 0.00
H12 -2.66 0.03 -0.23 0.00 0.00 0.00
H13 -0.86 0.14 -2.24 0.00 0.00 0.01
H14 0.39 0.80 -1.18 -0.01 0.01 0.01
H15 -0.83 -2.03 -0.98 0.01 0.01 -0.01
H16 1.13 -0.69 0.82 2.14 5.48 3.13
H17 0.65 -2.33 1.00 -0.03 -0.05 -0.06
H18 1.52 -2.74 -1.32 -0.01 0.02 0.00
H19 2.04 -0.99 -1.43 0.02 0.03 0.00

**C=CC[C@@H]1CC[C@H](NC(C)=O)C1**

atom x y z Fx Fy Fz
C1 -2.30 1.81 0.17 0.02 0.05 -0.02
C2 -2.06 0.70 -0.54 -0.03 -0.16 0.05
C3 -1.45 0.69 -1.90 -0.06 -5.55 2.16
C4 -0.02 0.13 -1.95 -0.04 -0.10 0.01
C5 0.11 -1.33 -1.47 0.01 -0.01 0.01
C6 1.47 -1.40 -0.79 0.01 0.01 -0.04
C7 1.56 -0.06 -0.07 0.00 -0.01 0.01
N8 0.74 -0.04 1.13 0.03 -0.01 0.02
C9 1.12 -0.68 2.26 -0.05 0.01 -0.01
C10 0.17 -0.55 3.43 0.01 0.00 0.01
O11 2.15 -1.32 2.34 0.03 -0.01 0.01
C12 1.00 0.92 -1.09 0.01 0.02 0.01
H13 -2.06 2.79 -0.23 -0.01 -0.01 0.02
H14 -2.75 1.77 1.15 0.00 0.00 -0.01
H15 -2.33 -0.25 -0.11 0.00 0.02 0.01
H16 -2.08 0.09 -2.57 -0.01 -0.10 0.03
H17 -1.44 1.59 -2.25 0.08 5.85 -2.26
H18 0.30 0.18 -2.99 0.01 0.00 0.00
H19 -0.67 -1.57 -0.75 0.01 0.01 -0.01
H20 0.00 -2.04 -2.30 0.00 0.00 0.00
H21 1.59 -2.24 -0.11 0.00 -0.01 0.02
H22 2.27 -1.45 -1.54 -0.01 0.00 0.01
H23 2.59 0.17 0.23 -0.01 0.00 0.00
H24 -0.12 0.49 1.12 -0.02 0.01 0.00
H25 0.70 -0.09 4.26 -0.01 0.00 -0.01
H26 -0.71 0.05 3.20 0.00 -0.01 0.00
H27 -0.14 -1.54 3.75 0.00 0.01 0.00
H28 1.81 1.29 -1.72 0.00 0.00 0.01
H29 0.55 1.79 -0.61 0.01 0.00 0.00

**COC1=CCC[C@@H]1c1ccccc1**

atom x y z Fx Fy Fz
C1 2.13 -1.46 2.12 0.01 -0.01 -0.02
O2 1.08 -1.30 1.18 0.00 0.00 0.01
C3 1.38 -0.49 0.14 -0.03 0.06 -0.13
C4 2.51 0.16 -0.15 -5.57 0.15 -3.43
C5 2.38 0.87 -1.47 -0.08 -0.03 0.02
C6 0.87 0.87 -1.72 0.00 -0.01 -0.06
C7 0.30 -0.32 -0.90 -0.01 -0.02 0.02
C8 -1.07 -0.07 -0.35 -0.03 -0.02 -0.02
C9 -2.19 -0.71 -0.89 0.04 0.00 0.01
C10 -3.46 -0.45 -0.40 0.00 -0.02 -0.03
C11 -3.65 0.45 0.64 0.01 0.03 0.04
C12 -2.54 1.09 1.19 -0.01 -0.01 -0.01
C13 -1.27 0.83 0.70 -0.03 0.01 0.00
H14 1.75 -2.12 2.90 0.01 0.01 0.00
H15 3.01 -1.91 1.65 0.00 0.00 -0.01
H16 2.40 -0.50 2.56 0.00 0.01 0.00
H17 3.32 0.13 0.36 5.71 -0.20 3.59
H18 2.79 1.88 -1.45 0.00 0.00 0.00
H19 2.92 0.32 -2.25 0.00 0.00 -0.01
H20 0.44 1.79 -1.32 -0.01 0.01 0.01
H21 0.60 0.80 -2.77 -0.01 0.01 0.01
H22 0.27 -1.22 -1.51 0.00 0.01 0.00
H23 -2.05 -1.42 -1.69 -0.01 0.00 0.01
H24 -4.32 -0.96 -0.83 -0.01 0.00 0.00
H25 -4.64 0.65 1.02 0.00 0.00 0.00
H26 -2.67 1.79 2.01 0.00 0.00 0.00
H27 -0.41 1.33 1.14 0.01 0.00 0.00

**CC(=O)/C=C\C(=O)OCc1ccco1**

atom x y z Fx Fy Fz
C1 -0.72 -1.74 2.61 0.02 -0.03 0.02
C2 0.69 -1.37 2.96 -0.05 0.09 -0.04
O3 1.02 -0.94 4.04 0.00 -0.02 -0.02
C4 1.76 -1.69 1.95 -3.65 5.03 -1.50
C5 2.04 -1.01 0.84 -0.09 0.12 -0.03
C6 1.26 0.19 0.45 0.01 -0.03 0.00
O7 0.38 0.69 1.11 0.00 0.00 0.01
O8 1.67 0.66 -0.74 0.01 0.02 -0.02
C9 0.93 1.81 -1.22 0.01 0.00 -0.02
C10 -0.36 1.42 -1.83 0.01 0.00 -0.02
C11 -1.62 1.32 -1.36 -0.01 -0.01 -0.01
C12 -2.43 0.86 -2.45 0.02 0.02 0.02
C13 -1.58 0.73 -3.50 -0.01 0.00 -0.01
O14 -0.31 1.06 -3.15 -0.01 0.00 0.02
H15 -0.80 -2.82 2.54 0.00 0.02 0.00
H16 -0.99 -1.32 1.64 -0.01 0.01 -0.02
H17 -1.39 -1.37 3.38 -0.02 0.01 0.02
H18 2.31 -2.44 2.18 3.77 -5.19 1.58
H19 2.86 -1.29 0.19 0.00 -0.01 0.01
H20 0.76 2.48 -0.38 -0.01 0.01 0.01
H21 1.59 2.26 -1.95 0.00 -0.01 0.01
H22 -1.93 1.52 -0.35 0.00 0.00 0.00
H23 -3.48 0.67 -2.45 -0.01 -0.01 0.00
H24 -1.72 0.43 -4.53 0.00 0.00 0.01

**C#CCN[C@@H](C(=O)O)C1CC1**

atom x y z Fx Fy Fz
C1 -1.28 3.09 -0.70 0.00 -0.02 -0.01
C2 -1.11 2.05 -1.29 0.01 0.03 0.01
C3 -0.86 0.78 -1.98 -0.02 -0.02 -0.01
N4 0.17 -0.04 -1.34 -0.04 -0.01 0.00
C5 -0.21 -0.50 0.00 0.03 0.01 -0.01
C6 -1.05 -1.77 -0.12 0.02 0.01 0.00
O7 -1.80 -2.14 0.74 -0.02 -0.01 0.02
O8 -0.84 -2.46 -1.25 0.00 0.00 -0.01
C9 1.02 -0.80 0.80 -0.02 0.04 -0.02
C10 0.94 -0.74 2.30 -3.58 4.29 -3.34
C11 1.67 0.34 1.55 -0.06 0.03 -0.04
H12 -1.44 4.01 -0.19 0.00 0.00 0.01
H13 -0.55 0.98 -3.01 0.00 0.00 0.00
H14 -1.78 0.20 -2.03 0.01 0.00 0.00
H15 1.03 0.49 -1.27 0.02 0.01 0.01
H16 -0.82 0.24 0.53 0.01 0.00 -0.01
H17 -0.24 -1.91 -1.78 0.00 0.00 0.00
H18 1.68 -1.54 0.38 -0.01 0.01 0.01
H19 1.45 -1.36 2.79 3.65 -4.41 3.46
H20 -0.02 -0.50 2.72 -0.03 0.06 -0.06
H21 2.75 0.36 1.61 0.02 -0.01 0.01
H22 1.20 1.31 1.47 0.01 -0.01 -0.01

**CCOC(=O)OCCN**

atom x y z Fx Fy Fz
C1 -0.56 -1.20 -3.53 0.03 0.00 0.02
C2 -1.16 -1.21 -2.15 0.01 -0.02 0.02
O3 -0.23 -0.54 -1.29 0.01 0.00 -0.04
C4 -0.61 -0.47 -0.01 0.06 0.03 0.02
O5 -1.64 -0.91 0.44 -0.04 -0.02 0.03
O6 0.34 0.16 0.67 0.04 0.03 -0.14
C7 0.05 0.32 2.08 0.70 5.57 -2.44
C8 1.24 1.03 2.67 -0.01 0.09 -0.04
N9 1.34 2.37 2.10 0.01 -0.01 0.00
H10 0.40 -1.72 -3.54 -0.02 0.01 0.00
H11 -1.23 -1.70 -4.23 -0.02 -0.01 -0.01
H12 -0.39 -0.18 -3.88 0.00 -0.01 0.00
H13 -1.32 -2.22 -1.78 0.00 0.01 -0.01
H14 -2.11 -0.68 -2.12 -0.01 0.01 0.00
H15 -0.07 -0.55 2.47 -0.81 -5.79 2.60
H16 -0.86 0.90 2.19 0.04 0.09 -0.04
H17 2.13 0.42 2.51 0.01 -0.01 0.01
H18 1.08 1.12 3.74 0.00 0.00 0.00
H19 1.50 2.31 1.11 -0.01 0.00 0.01
H20 2.12 2.87 2.50 0.01 0.01 0.00

**O=C(O)C/C=C\[C@@H]1C[C@H]1C(F)F**

atom x y z Fx Fy Fz
O1 3.51 -0.48 2.30 0.01 0.02 0.03
C2 2.98 -1.15 1.45 -0.01 0.02 0.00
O3 3.63 -2.15 0.82 -0.01 -0.02 -0.02
C4 1.56 -1.02 0.97 -0.03 0.00 -0.06
C5 0.89 0.22 1.47 -0.08 0.23 0.18
C6 -0.05 0.90 0.82 -1.33 2.86 1.61
C7 -0.61 0.58 -0.51 -0.15 0.24 0.07
C8 -1.08 1.71 -1.40 -0.02 -0.01 0.01
C9 -2.08 0.81 -0.74 0.00 0.01 0.00
C10 -2.84 -0.17 -1.56 -0.05 0.01 0.00
F11 -3.20 -1.24 -0.79 0.01 0.00 0.00
F12 -2.08 -0.65 -2.58 0.02 -0.02 -0.02
H13 4.51 -2.18 1.20 0.02 0.00 0.01
H14 1.05 -1.92 1.31 -0.01 -0.01 0.01
H15 1.57 -1.08 -0.12 0.00 -0.01 0.00
H16 1.21 0.56 2.45 0.00 -0.02 -0.02
H17 -0.55 1.95 1.40 1.54 -3.28 -1.82
H18 -0.19 -0.27 -1.02 0.03 -0.02 0.04
H19 -0.92 1.59 -2.46 0.01 0.00 -0.01
H20 -0.98 2.71 -1.02 0.01 -0.02 0.00
H21 -2.65 1.22 0.09 0.02 -0.01 0.00
H22 -3.76 0.24 -1.99 0.02 0.00 0.01